Vibrations (computed, gas phase, harmonic):

CN[C@@]1(Cl)CCNC[C@H](OC)C1, C8H17ClN2O

Frequencies (harmonic, cm-1): 58, 98, 119, 137, 159, 194, 204, 229, 239, 264, 296, 332, 344, 357, 397, 413, 462, 490, 572, 619, 703, 729, 758, 802, 835, 864, 926, 946, 964, 1022, 1057, 1084, 1098, 1133, 1149, 1152, 1157, 1183, 1201, 1209, 1215, 1232, 1270, 1303, 1325, 1340, 1358, 1376, 1387, 1394, 1408, 1433, 1462, 1476, 1477, 1480, 1490, 1495, 1500, 1504, 1507, 1516, 1522, 1539, 2961, 2971, 2994, 2998, 3022, 3058, 3066, 3067, 3082, 3100, 3104, 3118, 3123, 3136, 3138, 3550, 3572
Zero-point energy: 161.6 kcal/mol
Entropy at 298.15 K (vibrations below 60 cm^-1 counted as 60): 465.0 J/(mol K)
Rotational constants (GHz): 1.043, 0.615, 0.490

CN[C@@]1(Cl)CN[C@H]2[C@@H]3CCC[C@]3(O)C[C@@H]21, C11H19ClN2O

Frequencies (harmonic, cm-1): 48, 73, 111, 124, 172, 189, 205, 224, 255, 276, 318, 323, 342, 349, 379, 401, 434, 475, 520, 548, 565, 593, 605, 639, 696, 746, 776, 836, 866, 869, 901, 916, 929, 964, 981, 994, 996, 1011, 1036, 1053, 1063, 1077, 1111, 1123, 1150, 1156, 1157, 1160, 1178, 1187, 1209, 1230, 1248, 1259, 1269, 1275, 1291, 1300, 1328, 1336, 1343, 1351, 1353, 1368, 1383, 1404, 1418, 1462, 1471, 1488, 1490, 1493, 1495, 1499, 1504, 1513, 1533, 2997, 3017, 3020, 3024, 3038, 3044, 3057, 3064, 3076, 3099, 3100, 3102, 3109, 3128, 3133, 3137, 3483, 3544, 3823
Zero-point energy: 187.8 kcal/mol
Entropy at 298.15 K (vibrations below 60 cm^-1 counted as 60): 485.9 J/(mol K)
Rotational constants (GHz): 0.902, 0.393, 0.365

CN[C@@]1(F)[C@@H](C#N)CC[C@@]1(F)O[C@H](C=O)OC(F)(F)F, C10H11F5N2O3

Frequencies (harmonic, cm-1): 11, 35, 45, 56, 60, 72, 94, 98, 106, 141, 157, 182, 192, 220, 241, 248, 291, 322, 332, 360, 378, 403, 434, 440, 466, 478, 525, 532, 550, 600, 631, 636, 660, 712, 721, 740, 773, 828, 894, 937, 952, 991, 999, 1033, 1036, 1050, 1062, 1105, 1121, 1137, 1147, 1163, 1181, 1202, 1218, 1222, 1261, 1272, 1297, 1308, 1318, 1321, 1337, 1360, 1374, 1393, 1409, 1414, 1474, 1482, 1508, 1510, 1525, 1552, 1805, 2297, 2978, 3048, 3082, 3094, 3103, 3122, 3130, 3145, 3167, 3169, 3558
Zero-point energy: 138.7 kcal/mol
Entropy at 298.15 K (vibrations below 60 cm^-1 counted as 60): 609.3 J/(mol K)
Rotational constants (GHz): 0.666, 0.197, 0.176

CN[C@@]1(F)[C@@H](CNc2c(C(=O)O)csc2OC)CC[C@@H]1C, C14H21FN2O3S

Frequencies (harmonic, cm-1): 20, 24, 54, 57, 67, 77, 96, 114, 141, 156, 159, 174, 188, 198, 207, 218, 231, 248, 262, 273, 281, 313, 345, 372, 389, 414, 440, 456, 484, 496, 553, 565, 583, 592, 621, 668, 680, 685, 708, 734, 753, 763, 792, 810, 823, 886, 902, 912, 920, 937, 954, 988, 1024, 1038, 1049, 1057, 1070, 1084, 1131, 1138, 1148, 1162, 1168, 1179, 1180, 1190, 1198, 1223, 1236, 1260, 1274, 1279, 1292, 1310, 1321, 1333, 1337, 1353, 1388, 1399, 1406, 1417, 1447, 1466, 1475, 1491, 1495, 1499, 1502, 1506, 1508, 1508, 1514, 1515, 1523, 1538, 1546, 1621, 1776, 2951, 3024, 3036, 3038, 3054, 3056, 3066, 3085, 3097, 3099, 3104, 3116, 3124, 3129, 3130, 3146, 3151, 3266, 3506, 3550, 3784
Zero-point energy: 218.5 kcal/mol
Entropy at 298.15 K (vibrations below 60 cm^-1 counted as 60): 642.7 J/(mol K)
Rotational constants (GHz): 0.432, 0.185, 0.142

CN[C@@]1(F)[C@@H](CNc2c(C(=O)O)csc2OC)CC[C@H]1C, C14H21FN2O3S

Frequencies (harmonic, cm-1): 24, 29, 42, 72, 80, 88, 103, 129, 151, 164, 177, 181, 186, 202, 202, 212, 240, 253, 271, 281, 316, 337, 346, 362, 398, 422, 451, 465, 482, 501, 527, 546, 574, 594, 631, 660, 673, 685, 710, 737, 758, 783, 804, 823, 844, 884, 904, 909, 920, 949, 957, 978, 1009, 1019, 1043, 1061, 1071, 1092, 1118, 1132, 1138, 1158, 1161, 1184, 1190, 1192, 1215, 1218, 1226, 1252, 1267, 1286, 1296, 1302, 1325, 1341, 1345, 1361, 1373, 1397, 1405, 1419, 1446, 1463, 1478, 1490, 1499, 1500, 1502, 1504, 1506, 1509, 1516, 1522, 1525, 1543, 1558, 1622, 1770, 2985, 3026, 3030, 3040, 3045, 3052, 3060, 3075, 3098, 3102, 3109, 3113, 3115, 3124, 3126, 3129, 3151, 3264, 3510, 3520, 3779
Zero-point energy: 218.7 kcal/mol
Entropy at 298.15 K (vibrations below 60 cm^-1 counted as 60): 632.8 J/(mol K)
Rotational constants (GHz): 0.458, 0.173, 0.148

CN[C@@]1(F)C[C@H]2NCC[C@@]2(C)CN1, C9H18FN3

Frequencies (harmonic, cm-1): 58, 109, 129, 183, 194, 220, 257, 272, 286, 298, 319, 385, 394, 413, 468, 487, 535, 565, 584, 624, 667, 721, 731, 766, 813, 842, 876, 901, 913, 943, 951, 983, 992, 1016, 1050, 1067, 1071, 1117, 1136, 1159, 1171, 1172, 1188, 1200, 1235, 1252, 1260, 1279, 1317, 1332, 1341, 1344, 1365, 1370, 1394, 1406, 1410, 1456, 1477, 1485, 1499, 1501, 1502, 1503, 1509, 1511, 1512, 1524, 1540, 2983, 3015, 3019, 3020, 3028, 3044, 3066, 3080, 3092, 3096, 3101, 3105, 3112, 3115, 3140, 3480, 3552, 3570
Zero-point energy: 174.6 kcal/mol
Entropy at 298.15 K (vibrations below 60 cm^-1 counted as 60): 447.5 J/(mol K)
Rotational constants (GHz): 1.342, 0.645, 0.564